Conformers (computed, gas phase, atoms numbered as in the SMILES, hydrogens last, from a machine-learned potential, ±0.4 kJ/mol):

**CS[C@]1(F)CC[C@H](F)[C@@]2(O)CSCC[C@]2([N+](=O)[O-])C1**

conformer: shape | energy above the lowest (kJ/mol)
- 1: C1-S2-C3-F4 52°; C7-C9-O10-H28 141°; C14-C15-N16-O17 -43°; C7 on C9 equatorial; O10 on C9 axial; N16 on C15 axial; C19 on C15 equatorial | 0.0
- 2: C1-S2-C3-F4 -63°; C7-C9-O10-H28 46°; C14-C15-N16-O17 127°; C7 on C9 equatorial; O10 on C9 axial; N16 on C15 axial; C19 on C15 equatorial | 4.3
- 3: C1-S2-C3-F4 62°; C7-C9-O10-H28 150°; C14-C15-N16-O17 112°; C7 on C9 equatorial; O10 on C9 axial; N16 on C15 axial; C19 on C15 equatorial | 6.2
- 4: C1-S2-C3-F4 -62°; C7-C9-O10-H28 139°; C14-C15-N16-O17 -53°; C7 on C9 equatorial; O10 on C9 axial; N16 on C15 axial; C19 on C15 equatorial | 8.6
- 5: C1-S2-C3-F4 169°; C7-C9-O10-H28 141°; C14-C15-N16-O17 145°; C7 on C9 equatorial; O10 on C9 axial; N16 on C15 axial; C19 on C15 equatorial | 11.3

**CS[C@]1(F)CC[C@@H]2CSC[C@H]2C1**

- 1: C1-S2-C3-F4 -66°; S2 on C3 axial; F4 on C3 equatorial; C8 on C7 equatorial; C10 on C11 equatorial | 0.0
- 2: C1-S2-C3-F4 64°; S2 on C3 axial; F4 on C3 equatorial; C8 on C7 equatorial; C10 on C11 equatorial | 0.1
- 3: C1-S2-C3-F4 55° | 22.8
- 4: C1-S2-C3-F4 -67° | 23.9

**CS[C@]1(F)CC[C@@H]2CSC[C@@H]2C1**

- 1: C1-S2-C3-F4 -63°; S2 on C3 equatorial; F4 on C3 axial; C8 on C7 axial; C10 on C11 equatorial | 0.0
- 2: C1-S2-C3-F4 63°; S2 on C3 equatorial; F4 on C3 axial; C8 on C7 axial; C10 on C11 equatorial | 0.2
- 3: C1-S2-C3-F4 -175°; S2 on C3 equatorial; F4 on C3 axial; C8 on C7 axial; C10 on C11 equatorial | 11.0
- 4: C1-S2-C3-F4 55° | 21.3
- 5: C1-S2-C3-F4 -56° | 24.3

**CS[C@]1(F)CCCN1**

- 1: C1-S2-C3-F4 51° | 0.0
- 2: C1-S2-C3-F4 -178° | 1.0
- 3: C1-S2-C3-F4 -64° | 4.4
- 4: C1-S2-C3-F4 48° | 5.1
- 5: C1-S2-C3-F4 -178° | 7.3

**CS[C@]1(F)CCSCCC[C@H]1C(=O)/C=N/O**

- 1: C1-S2-C3-F4 -10°; C10-C11-C12-O13 97°; C11-C12-C14-N15 -5°; C14-N15-O16-H32 178° | 0.0
- 2: C1-S2-C3-F4 -56°; C10-C11-C12-O13 48°; C11-C12-C14-N15 4°; C14-N15-O16-H32 -180° | 1.7
- 3: C1-S2-C3-F4 56°; C10-C11-C12-O13 -114°; C11-C12-C14-N15 -11°; C14-N15-O16-H32 -179° | 8.5
- 4: C1-S2-C3-F4 65°; C10-C11-C12-O13 37°; C11-C12-C14-N15 9°; C14-N15-O16-H32 -180° | 14.1
- 5: C1-S2-C3-F4 175°; C10-C11-C12-O13 54°; C11-C12-C14-N15 11°; C14-N15-O16-H32 -179° | 14.8

**CS[C@]1(F)CCSCCC[C@H]1C(=O)/C=N\O**

- 1: C1-S2-C3-F4 57°; C10-C11-C12-O13 -109°; C11-C12-C14-N15 -105°; C14-N15-O16-H32 -179° | 0.0
- 2: C1-S2-C3-F4 53°; C10-C11-C12-O13 46°; C11-C12-C14-N15 54°; C14-N15-O16-H32 179° | 4.4
- 3: C1-S2-C3-F4 56°; C10-C11-C12-O13 -101°; C11-C12-C14-N15 161°; C14-N15-O16-H32 -176° | 5.7
- 4: C1-S2-C3-F4 -177°; C10-C11-C12-O13 -114°; C11-C12-C14-N15 -153°; C14-N15-O16-H32 178° | 10.9